Conformers (computed, isolated molecules, atoms numbered as in the SMILES, hydrogens last, from a machine-learned potential, ±0.1 kcal/mol)

C[C@H]1NC[C@]2(S)SCC[C@@H](N(C)C)[C@@]12CBr

{"conformer": "1", "shape": "C4-C5-S6-H24 -68°; C9-C10-N11-C12 7°; C10-C14-C15-Br16 58°; C4 on C5 equatorial; S6 on C5 axial; N11 on C10 axial; C15 on C14 axial; C2 on C14 equatorial", "energy_above_the_lowest_kcal_per_mol": 0.00}
{"conformer": "2", "shape": "C4-C5-S6-H24 -97°; C9-C10-N11-C12 37°; C10-C14-C15-Br16 62°", "energy_above_the_lowest_kcal_per_mol": 2.88}
{"conformer": "3", "shape": "C4-C5-S6-H24 -85°; C9-C10-N11-C12 -2°; C10-C14-C15-Br16 63°", "energy_above_the_lowest_kcal_per_mol": 3.19}
{"conformer": "4", "shape": "C4-C5-S6-H24 -123°; C9-C10-N11-C12 -90°; C10-C14-C15-Br16 63°", "energy_above_the_lowest_kcal_per_mol": 4.93}

C[C@H]1NC[C@@]2(S)SCC[C@H](N(C)C)[C@]12CBr

{"conformer": "1", "shape": "C4-C5-S6-H24 60°; C9-C10-N11-C12 16°; C10-C14-C15-Br16 -43°; C4 on C5 equatorial; S6 on C5 axial; N11 on C10 axial; C15 on C14 axial; C2 on C14 equatorial", "energy_above_the_lowest_kcal_per_mol": 0.00}
{"conformer": "2", "shape": "C4-C5-S6-H24 -133°; C9-C10-N11-C12 146°; C10-C14-C15-Br16 -42°; C4 on C5 equatorial; S6 on C5 axial; N11 on C10 axial; C15 on C14 axial; C2 on C14 equatorial", "energy_above_the_lowest_kcal_per_mol": 0.36}
{"conformer": "3", "shape": "C4-C5-S6-H24 -37°; C9-C10-N11-C12 89°; C10-C14-C15-Br16 -45°", "energy_above_the_lowest_kcal_per_mol": 4.60}
{"conformer": "4", "shape": "C4-C5-S6-H24 95°; C9-C10-N11-C12 110°; C10-C14-C15-Br16 -42°", "energy_above_the_lowest_kcal_per_mol": 5.41}

C[C@H]1NC[C@H]2[C@H](Cl)CCC[C@]2(N(C)C)O1

{"conformer": "1", "shape": "C10-C11-N12-C13 178°", "energy_above_the_lowest_kcal_per_mol": 0.00}
{"conformer": "2", "shape": "C10-C11-N12-C13 175°", "energy_above_the_lowest_kcal_per_mol": 1.80}
{"conformer": "3", "shape": "C10-C11-N12-C13 -49°; C1 on C2 axial; C6 on C5 equatorial; C10 on C11 equatorial; N12 on C11 axial; C4 on C5 equatorial; Cl7 on C6 equatorial; N12 on C11 axial; O15 on C11 equatorial", "energy_above_the_lowest_kcal_per_mol": 3.26}
{"conformer": "4", "shape": "C10-C11-N12-C13 -55°", "energy_above_the_lowest_kcal_per_mol": 7.12}

C[C@H]1NC[C@H]2[C@H](Cl)CCC[C@@]2(N(C)C)O1

{"conformer": "1", "shape": "C10-C11-N12-C13 56°; C1 on C2 equatorial; C6 on C5 axial; C10 on C11 equatorial; N12 on C11 axial; C4 on C5 equatorial; Cl7 on C6 equatorial; N12 on C11 equatorial; O15 on C11 axial", "energy_above_the_lowest_kcal_per_mol": 0.00}
{"conformer": "2", "shape": "C10-C11-N12-C13 -73°; C1 on C2 equatorial; C6 on C5 axial; C10 on C11 equatorial; N12 on C11 axial; C4 on C5 equatorial; Cl7 on C6 equatorial; N12 on C11 equatorial; O15 on C11 axial", "energy_above_the_lowest_kcal_per_mol": 2.06}
{"conformer": "3", "shape": "C10-C11-N12-C13 77°; C1 on C2 equatorial; C6 on C5 axial; C10 on C11 equatorial; N12 on C11 axial; C4 on C5 equatorial; Cl7 on C6 equatorial; N12 on C11 equatorial; O15 on C11 axial", "energy_above_the_lowest_kcal_per_mol": 7.90}

C[C@H]1NC[C@H]2[C@@H](Cl)CCC[C@]2(N(C)C)O1

{"conformer": "1", "shape": "C10-C11-N12-C13 180°", "energy_above_the_lowest_kcal_per_mol": 0.00}
{"conformer": "2", "shape": "C10-C11-N12-C13 55°", "energy_above_the_lowest_kcal_per_mol": 0.77}
{"conformer": "3", "shape": "C10-C11-N12-C13 -176°", "energy_above_the_lowest_kcal_per_mol": 1.79}
{"conformer": "4", "shape": "C10-C11-N12-C13 168°; C1 on C2 axial; C6 on C5 equatorial; C10 on C11 equatorial; N12 on C11 axial; C4 on C5 equatorial; Cl7 on C6 axial; N12 on C11 axial; O15 on C11 equatorial", "energy_above_the_lowest_kcal_per_mol": 4.30}
{"conformer": "5", "shape": "C10-C11-N12-C13 -57°", "energy_above_the_lowest_kcal_per_mol": 4.50}

C[C@H]1NC[C@H]2[C@@H](Cl)CCC[C@@]2(N(C)C)O1

{"conformer": "1", "shape": "C10-C11-N12-C13 57°; C1 on C2 equatorial; C6 on C5 axial; C10 on C11 equatorial; N12 on C11 axial; C4 on C5 equatorial; Cl7 on C6 axial; N12 on C11 equatorial; O15 on C11 axial", "energy_above_the_lowest_kcal_per_mol": 0.00}
{"conformer": "2", "shape": "C10-C11-N12-C13 178°", "energy_above_the_lowest_kcal_per_mol": 1.23}
{"conformer": "3", "shape": "C10-C11-N12-C13 -146°; C1 on C2 equatorial; C6 on C5 axial; C10 on C11 equatorial; N12 on C11 axial; C4 on C5 equatorial; Cl7 on C6 axial; N12 on C11 equatorial; O15 on C11 axial", "energy_above_the_lowest_kcal_per_mol": 5.24}
{"conformer": "4", "shape": "C10-C11-N12-C13 -72°", "energy_above_the_lowest_kcal_per_mol": 5.40}